Geometry, computed (isolated molecules, Å, at the energy minimum):

37
C13H17ClF2N2OS
H 1.742 4.053 -0.435
C -4.119 -3.380 0.998
H 3.972 4.628 -1.208
F -2.172 -3.987 -0.171
F -2.036 -3.785 1.996
C 2.144 3.234 0.169
H -5.917 -3.026 -0.234
H -4.453 -3.556 -1.199
C 3.530 3.599 0.630
C 0.668 1.687 -0.466
O -2.876 -0.893 0.924
C -2.124 -1.818 0.749
N 0.262 0.325 -0.546
H 0.050 2.276 -1.146
C -0.658 -1.669 0.423
H 3.561 4.531 1.195
C 2.928 2.169 -1.944
C 2.159 1.959 -0.653
H 3.004 1.264 -2.545
H 5.391 3.934 -0.447
H 3.943 2.804 1.255
C 4.342 3.749 -0.675
C -4.957 -3.517 -0.245
C -4.765 -4.684 0.665
H -0.094 -2.274 1.139
H 2.449 2.938 -2.554
N 4.285 2.619 -1.606
S 0.745 2.608 1.183
C -2.639 -3.264 0.888
H -4.541 -2.811 1.812
C -0.229 -0.239 0.476
H 2.676 1.197 -0.061
H -4.143 -5.500 0.335
H -0.470 -2.083 -0.567
Cl -6.100 -5.223 1.659
H -0.355 0.293 1.422
H 4.799 1.839 -1.216

Structure: O=C(C/C=N/[C@H]1S[C@H]2CCNC[C@H]12)C(F)(F)[C@H]1C[C@@H]1Cl

37
C13H17ClF2N2OS
H -1.996 0.135 3.452
H 2.833 -2.500 -4.515
N -2.590 2.077 3.935
C -2.179 3.484 3.920
C -0.436 3.013 2.322
C 1.099 -1.333 -2.467
H 1.066 0.834 2.099
N 0.004 -0.025 0.566
H -1.177 5.015 2.750
H -1.455 3.619 4.728
C 2.060 -4.584 -4.249
H -1.793 1.637 1.454
H 2.682 -4.983 -5.036
H 1.096 -5.052 -4.123
H -3.052 4.084 4.173
Cl 1.990 -4.366 -1.444
H -0.380 -1.913 -1.057
H -0.773 1.102 4.278
H 3.804 -4.119 -2.944
C -1.539 3.996 2.610
C 0.160 0.117 -0.683
H -2.267 3.997 1.797
C 2.130 -3.107 -3.965
F -0.146 -3.165 -3.309
C 2.729 -4.090 -3.010
C 0.237 1.078 1.433
H 0.294 3.045 3.137
C 0.891 -2.346 -3.611
H -3.400 1.961 3.338
F 0.490 -1.613 -4.693
H -0.937 -0.789 -2.285
O 2.180 -0.815 -2.339
C -1.552 1.128 3.512
C -0.982 1.603 2.189
H 0.479 1.068 -1.118
S 0.530 2.825 0.770
C -0.102 -1.019 -1.616

Structure: O=C(C/C=N/[C@H]1S[C@H]2CCNC[C@H]12)C(F)(F)[C@@H]1C[C@@H]1Cl

49
C17H25N5O2
O -1.131 -3.194 3.915
H 1.488 3.878 -1.238
C 0.421 3.282 -3.047
H 2.296 -0.613 -2.655
C -0.430 -4.675 2.167
C -2.400 1.379 2.209
H 2.462 1.775 -1.945
O 2.051 -3.183 -0.034
C 0.565 1.939 -1.031
C 0.925 1.858 -3.415
H 2.105 2.240 0.410
C -2.413 -0.716 3.144
C 1.177 1.666 0.336
N -2.609 0.598 3.271
H -2.727 1.912 -0.772
H -2.537 2.443 2.365
C -1.853 -0.470 0.829
H 3.175 -0.112 -0.564
H 1.007 4.052 -3.545
C -1.792 1.819 -0.215
H -1.415 -2.879 0.838
C -1.113 -3.440 2.729
C 1.644 -0.177 -1.898
H -1.533 -0.879 -0.122
H 1.376 -5.219 0.966
H -1.102 1.429 -2.079
C 1.477 1.316 -2.099
N 2.223 -0.461 -0.574
H 0.109 1.231 -3.782
C 0.546 3.397 -1.508
N -0.768 1.319 -1.133
C -2.012 -1.294 1.936
H 2.146 -2.219 -0.241
H -0.611 3.422 -3.364
H -1.167 -5.295 1.648
N 0.942 -3.224 0.792
H -1.560 2.820 0.164
H -2.556 -1.324 4.023
H 0.544 -0.375 0.634
C 0.722 -4.396 1.243
N -1.722 -2.660 1.772
H 1.680 1.876 -4.199
C 1.474 0.174 0.523
H -0.075 -5.247 3.021
H 0.528 2.004 1.148
H 0.677 -0.677 -1.958
H 2.041 0.019 1.441
H -0.257 3.985 -1.064
C -2.022 0.897 0.959

Structure: O=C(C/C=N/O)Nc1cncc(CN[C@]23CCC[C@@H]2CNCC3)c1

48
C17H25BBrNO3
H 1.825 -1.042 1.011
H 0.742 -1.006 2.385
H -1.962 0.633 2.323
C 1.512 -3.768 -5.175
C 0.679 -1.530 -4.758
H -0.807 0.243 3.556
H 0.674 -0.477 -4.978
H 0.617 2.976 3.653
H 0.680 -5.314 -3.934
H -0.530 2.494 1.515
C 0.552 0.694 1.073
H 3.185 0.779 1.979
O -2.381 1.875 5.125
H -1.572 -1.718 -2.312
H 1.696 2.868 2.278
O -2.137 3.387 3.366
C -1.072 0.137 -2.924
H 0.272 -0.332 -0.772
C -1.188 1.075 2.958
N -1.019 -1.227 -2.996
C -0.361 0.132 -0.016
C 1.888 1.221 3.633
H -1.984 1.542 0.080
H 2.139 -2.016 -6.238
H 2.682 1.702 4.206
H -2.574 1.495 -2.330
H -2.185 0.986 5.417
C 1.388 -0.382 1.764
O -0.382 0.888 -3.591
C -0.146 -2.031 -3.751
C -0.138 -3.398 -3.461
C -2.037 0.662 -1.882
C -0.082 1.673 2.078
B -1.914 2.138 3.865
H -2.762 -0.098 -1.591
H -0.778 -3.780 -2.676
Br -1.438 -1.429 0.577
C 1.044 2.279 2.929
H -0.639 1.997 -0.959
H -2.616 3.937 3.990
C -1.275 1.161 -0.655
H 3.048 -0.536 3.134
C 1.501 -2.409 -5.458
H 2.155 -4.437 -5.728
H 1.257 1.302 0.485
C 0.685 -4.260 -4.169
H 1.275 0.671 4.352
C 2.481 0.244 2.624

Structure: O=C(CC[C@H](Br)[C@@H]1CCCC[C@@H]1CB(O)O)Nc1ccccc1

36
C15H13FN4O2S
H 1.080 3.446 -0.925
H -0.243 6.350 -3.618
C 0.174 0.872 -0.977
H -0.047 -1.333 3.296
S -1.730 4.529 -2.903
C 0.353 3.923 -1.562
C -0.922 3.494 -1.786
H 1.414 -2.905 4.490
H -2.649 1.436 0.875
C 1.192 -3.067 3.445
H 1.879 -5.209 0.910
C -0.819 -1.472 0.651
F 1.474 -1.153 -3.354
N 2.016 -0.250 -1.293
H -0.494 0.259 1.868
H -2.514 0.233 -0.408
C -0.285 5.476 -2.987
H 0.386 -3.628 -0.290
N 0.701 5.063 -2.256
C 0.366 -2.179 2.767
C -0.914 1.656 -0.326
C 1.736 -4.158 2.778
N 0.063 0.259 -2.189
O -1.616 2.440 -1.292
N 1.328 0.601 -0.430
H -0.443 2.309 0.413
H -2.051 -0.515 2.079
O -1.162 -1.747 -0.485
C -1.320 -0.206 1.327
C 0.620 -3.485 0.755
C 1.451 -4.365 1.430
C 1.225 -0.423 -2.297
C -1.957 0.777 0.354
H -0.745 0.202 -2.784
C 0.072 -2.385 1.419
H 2.384 -4.845 3.305

Structure: O=C(CC[C@H](Oc1cncs1)c1nnc(F)[nH]1)c1ccccc1

30
C10H13Br2N3OS
Br 2.163 0.148 1.163
H -1.045 -0.084 2.599
H 1.440 2.858 -2.523
C -1.526 -2.687 3.299
N -1.761 -2.943 1.136
C -1.507 -2.017 2.106
H -1.909 1.863 0.722
N -1.286 -0.670 1.820
C -1.231 -0.129 0.575
H -1.134 1.573 -1.569
H -1.789 -2.712 0.155
C 1.348 1.773 -2.599
H 2.579 0.145 -3.330
H -1.370 -2.295 4.288
H -0.307 2.906 -0.777
C 0.917 1.208 -1.248
H 0.792 0.126 -1.347
O -1.425 -0.785 -0.441
C 2.149 1.390 -0.346
S 3.602 1.062 -1.359
H 3.272 1.749 -3.637
N -1.787 -4.021 3.072
H -2.129 -5.047 1.242
C -1.920 -4.136 1.775
C -0.956 1.359 0.544
Br 2.220 3.209 0.411
H -0.293 1.636 1.364
C -0.405 1.821 -0.797
H 0.606 1.545 -3.363
C 2.694 1.153 -2.936

Structure: O=C(CC[C@H]1CCSC1(Br)Br)Nc1cnc[nH]1